# Calculated deprotonation enthalpies of CC(=O)OCC(C)F (isolated molecules, 298.15 K, ±1.9 kJ/mol)

ion formed	atom	deprotonation enthalpy (kJ/mol)
[CH2-]C(=O)OCC(C)F	C	1534